Molecules relaxed and distorted, calculated positions (Å). Atoms in the order of the SMILES, hydrogens last

C#CCC(=O)O[C@@H](C=C)c1ccc(C#N)cc1

Relaxed:
atom  x (Å)   y (Å)   z (Å)
C1    0.456   2.960   -3.768
C2    1.091   2.612   -2.805
C3    1.867   2.209   -1.638
C4    1.024   1.870   -0.425
O5    1.311   2.182   0.700
O6    -0.051  1.149   -0.767
C7    -0.901  0.730   0.319
C8    -2.286  0.561   -0.221
C9    -2.653  0.797   -1.478
C10   -0.350  -0.540  0.925
C11   0.282   -0.507  2.165
C12   0.806   -1.668  2.718
C13   0.705   -2.869  2.017
C14   1.249   -4.072  2.580
N15   1.689   -5.042  3.035
C16   0.079   -2.909  0.769
C17   -0.448  -1.746  0.231
H18   -0.101  3.271   -4.616
H19   2.558   2.994   -1.340
H20   2.455   1.320   -1.874
H21   -0.888  1.513   1.079
H22   -3.012  0.222   0.510
H23   -1.941  1.137   -2.217
H24   -3.680  0.658   -1.782
H25   0.378   0.433   2.691
H26   1.296   -1.649  3.680
H27   0.005   -3.847  0.238
H28   -0.942  -1.770  -0.730

0.454 eV higher:
atom  x (Å)   y (Å)   z (Å)
C1    0.481   2.940   -3.788
C2    1.111   2.613   -2.832
C3    1.884   2.197   -1.651
C4    1.048   1.862   -0.428
O5    1.308   2.170   0.678
O6    -0.025  1.138   -0.803
C7    -0.924  0.727   0.327
C8    -2.263  0.572   -0.229
C9    -2.635  0.817   -1.485
C10   -0.357  -0.531  0.897
C11   0.293   -0.472  2.146
C12   0.786   -1.641  2.724
C13   0.703   -2.847  2.052
C14   1.246   -4.087  2.605
N15   1.695   -5.007  3.047
C16   0.074   -2.894  0.776
C17   -0.446  -1.720  0.256
H18   -0.085  3.263   -4.644
H19   2.550   2.978   -1.344
H20   2.490   1.324   -1.866
H21   -0.859  1.481   1.091
H22   -3.019  0.212   0.532
H23   -1.946  1.148   -2.216
H24   -3.676  0.641   -1.793
H25   0.385   0.455   2.687
H26   1.320   -1.656  3.684
H27   -0.007  -3.853  0.269
H28   -0.991  -1.735  -0.723

CC(=O)C[C@@H]1C(=O)OC[C@H]1F

Relaxed:
atom  x (Å)   y (Å)   z (Å)
C1    1.975   -2.202  0.056
C2    1.115   -0.975  -0.039
O3    1.498   0.048   -0.566
C4    -0.275  -1.063  0.550
C5    -1.114  0.166   0.250
C6    -1.300  0.354   -1.247
O7    -1.638  -0.485  -2.030
O8    -1.064  1.633   -1.592
C9    -0.452  2.356   -0.517
C10   -0.599  1.508   0.743
F11   -1.547  2.086   1.586
H12   2.983   -1.976  -0.275
H13   1.549   -2.980  -0.577
H14   1.987   -2.584  1.076
H15   -0.187  -1.221  1.628
H16   -0.768  -1.949  0.144
H17   -2.111  0.023   0.670
H18   0.592   2.513   -0.770
H19   -0.970  3.303   -0.402
H20   0.327   1.448   1.307

2.766 eV higher:
atom  x (Å)   y (Å)   z (Å)
C1    1.963   -2.153  0.017
C2    1.133   -0.976  -0.101
O3    1.523   0.095   -0.605
C4    -0.299  -1.019  0.599
C5    -1.111  0.245   0.180
C6    -1.250  0.387   -1.227
O7    -1.620  -0.458  -2.004
O8    -1.063  1.675   -1.597
C9    -0.410  2.356   -0.581
C10   -0.653  1.548   0.799
F11   -1.632  2.213   1.607
H12   3.074   -1.870  -0.298
H13   1.564   -3.079  -0.699
H14   2.115   -2.644  1.235
H15   -0.223  -1.228  1.745
H16   -0.743  -1.903  0.101
H17   -1.997  0.214   0.584
H18   0.533   2.488   -0.751
H19   -0.913  3.245   -0.442
H20   0.273   1.373   1.261